**Tautomers, computed (isolated molecules, 298.15 K, machine-learned potential, ±0.02 eV)**

tautomer A: tautomer B; ΔH (A to B) (eV); ΔG (A to B) (eV)
- CSCC(C)CC=O: CSCC(C)C=CO; 0.426; 0.429
- CSCC(CC=O)C(F)(F)F: CSCC(C=CO)C(F)(F)F; 0.427; 0.397
- CSCC(CC=O)c1ccc(Cl)cc1: CSCC(C=CO)c1ccc(Cl)cc1; 0.396; 0.401
- C[Si](C)(C)C(CC=O)CCCO: C[Si](C)(C)C(C=CO)CCCO; 0.280; 0.253
- C[Si](C)(C)CC(CC=O)C(=O)O: C[Si](C)(C)CC(C=CO)=C(O)O; 1.169; 1.195
- C[Si](C)(C)CC(CC=O)C(=O)O: C[Si](C)(C)CC(C=CO)C(=O)O; 0.297; 0.326
- C[Si](C)(C)CC(CC=O)C(=O)O: C[Si](C)(C)CC(CC=O)=C(O)O; 0.888; 0.909
- C[Si](C)(C)CCCC=O: C[Si](C)(C)CCC=CO; 0.396; 0.383
- Cc1ccc(C(C)CC=O)cc1: Cc1ccc(C(C)C=CO)cc1; 0.331; 0.348
- N#CC(CC=O)Cc1ccccc1: N#CC(C=CO)Cc1ccccc1; 0.369; 0.381